A distorted molecule: computed positions (Å) and forces (kcal/mol/Å, ±0.2); atoms in the order of the SMILES, hydrogens last

## C=C[C@H](OC(=O)C[SiH3])B(O)O

Energy above the relaxed shape: 22.1 kcal/mol

atom x y z Fx Fy Fz
C1 1.552 1.199 2.954 1.1 0.8 1.1
C2 1.414 0.737 1.712 -6.9 -0.7 4.3
C3 0.118 0.720 0.971 -59.0 -8.1 50.7
O4 0.128 -0.527 0.209 -1.9 7.2 7.9
C5 -1.045 -0.996 -0.222 -3.7 -0.8 -1.4
O6 -2.096 -0.406 -0.087 0.5 -1.1 -0.9
C7 -0.891 -2.300 -0.928 0.7 0.6 0.0
Si8 -0.410 -2.048 -2.736 0.0 0.0 -0.3
B9 -0.089 2.011 0.022 -8.4 -1.2 3.8
O10 0.746 3.077 0.112 1.5 -1.0 0.5
O11 -1.107 2.087 -0.861 1.5 -0.2 -0.6
H12 2.521 1.249 3.429 0.4 0.4 -0.4
H13 0.698 1.535 3.528 0.1 -1.1 -0.7
H14 2.281 0.401 1.154 -0.2 -0.6 -0.8
H15 -0.965 0.656 1.890 75.0 5.7 -64.1
H16 -0.120 -2.901 -0.449 0.2 -0.4 0.1
H17 -1.844 -2.823 -0.893 -0.4 -0.2 0.2
H18 -1.387 -1.153 -3.380 0.0 0.0 0.0
H19 -0.417 -3.362 -3.402 0.1 0.0 0.1
H20 0.937 -1.457 -2.814 -0.1 0.0 0.1
H21 1.433 2.946 0.769 -0.3 0.4 0.0
H22 -1.709 1.339 -0.761 -0.2 0.1 0.6

Bond to hydrogen, length, relaxed length, force on H away from its neighbour:
C1–H12 1.080 1.080 0.2
C1–H13 1.082 1.082 -0.8
C2–H14 1.084 1.084 0.4
C3–H15 1.422 1.093 -98.8
C7–H16 1.089 1.089 0.4
C7–H17 1.088 1.088 0.5
Si8–H18 1.473 1.473 0.0
Si8–H19 1.473 1.473 0.0
Si8–H20 1.473 1.473 -0.1
O10–H21 0.960 0.960 -0.3
O11–H22 0.965 0.965 0.1